Tautomers (computed, gas phase, 298.15 K, ±0.014 to 0.04 eV)

tautomer A,tautomer B,ΔH (A to B) (eV),ΔG (A to B) (eV),B at equilibrium (%)
CC(C)(C)CNC(=O)CCN,CC(C)(C)CNC(O)=CCN,0.970,0.980,<1
CC(C)(C)CNC(=O)CCN,CC(C)(C)CN=C(O)CCN,0.554,0.571,<1
C=C(C)C=C(C)O,C=C(C)CC(C)=O,-0.291,-0.328,>99
C=C(C)C=C(C)O,CC(=O)C=C(C)C,-0.406,-0.461,>99
C=C(C)C=C(C)O,C=C(C)CC(=C)O,0.183,0.180,<1
C=C(C)C=C(C)O,C=C(O)C=C(C)C,0.121,0.102,2
O=C(Nc1ccccc1)NS(=O)(=O)c1nnsc1OC(F)(F)F,O=S(=O)(N=C(O)Nc1ccccc1)c1nnsc1OC(F)(F)F,0.247,0.255,<1
O=C(Nc1ccccc1)NS(=O)(=O)c1nnsc1OC(F)(F)F,O=S(=O)(NC(O)=Nc1ccccc1)c1nnsc1OC(F)(F)F,0.688,0.668,<1